Computed molecules in contact (isolated molecules, best geometry found, against the relaxed molecules far apart, machine-learned potential, ±0.4 kJ/mol):

pair	interaction energy (kJ/mol)	closest contact
Cc1cccs1 with Cl	-18	C···H 2.36 Å
O=C(O)C[SiH3] with c1cc[nH]c1	-37	O···H 2.07 Å
c1cc[nH+]cc1 with Clc1ccccc1	-58	H···C 2.32 Å
C#CC[P@@H]CCl with CNC	-18	H···H 2.52 Å
N with CS	-13	H···H 2.48 Å
C=C=CCN with CBr	-16	H···H 2.43 Å